Calculated bond dissociation enthalpies of O=[N+]([O-])CC#CCF (gas phase, 298.15 K, machine-learned potential, ±0.5 kcal/mol):

| bond | radicals formed | bond dissociation enthalpy (kcal/mol) |
| --- | --- | --- |
| C-C | [C]#CC[N+](=O)[O-] + [CH2]F | 124.2 |
| C-C | [CH2][N+](=O)[O-] + [C]#CCF | 120.4 |
| C-F | [CH2]C#CC[N+](=O)[O-] + [F] | 97.4 |
| C-H | O=[N+]([O-])CC#C[CH]F + [H] | 88.9 |
| C-H | O=[N+]([O-])[CH]C#CCF + [H] | 87.2 |
| C-N | O=[N+][O-] + [CH2]C#CCF | 44.6 |